Tautomeric equilibria, calculated (isolated molecules, 298.15 K, ±0.014 to 0.03 eV):

| tautomer A | tautomer B | ΔH (A to B) (eV) | ΔG (A to B) (eV) | B at equilibrium (%) |
| --- | --- | --- | --- | --- |
| Oc1nc(O)c(-c2ccccc2)[nH]1 | O=C1NC(=O)C(c2ccccc2)N1 | -0.957 | -0.958 | >99 |
| OC1=NC(c2ccccc2)C(O)=N1 | O=C1NC(=O)C(c2ccccc2)N1 | -1.198 | -1.217 | >99 |
| O=C1NC(O)=NC1c1ccccc1 | O=C1NC(=O)C(c2ccccc2)N1 | -0.685 | -0.691 | >99 |
| O=C1N=C(O)NC1c1ccccc1 | O=C1NC(=O)C(c2ccccc2)N1 | -0.780 | -0.783 | >99 |
| C#Cc1cccc(CCOC(=C)O)c1 | C#Cc1cccc(CCOC(C)=O)c1 | -1.126 | -1.143 | >99 |
| O=C=CC=[N+]([O-])O | O=C=CC[N+](=O)[O-] | -0.182 | -0.206 | >99 |
| [O-][N+](O)=CC#CO | O=C=CC[N+](=O)[O-] | -1.711 | -1.663 | >99 |
| CCC1C=C(O)N(C(C)=O)CC1 | CCC1CCN(C(C)=O)C(=O)C1 | -0.659 | -0.683 | >99 |
| C=C(O)N1CCC(CC)C=C1O | CCC1CCN(C(C)=O)C(=O)C1 | -1.812 | -1.836 | >99 |
| C=C(O)N1CCC(CC)CC1=O | CCC1CCN(C(C)=O)C(=O)C1 | -0.717 | -0.745 | >99 |
| Cc1ccc(C=C(O)C=CC2CO2)cc1 | Cc1ccc(CC(=O)C=CC2CO2)cc1 | -0.204 | -0.218 | >99 |
| CN(C)C(N=C(O)c1ccccc1)=C(N)O | CN(C)C(NC(=O)c1ccccc1)C(N)=O | -1.286 | -1.281 | >99 |
| CN(C)C(N=C(O)c1ccccc1)C(N)=O | CN(C)C(NC(=O)c1ccccc1)C(N)=O | -0.415 | -0.424 | >99 |
| CN(C)C(NC(=O)c1ccccc1)C(=N)O | CN(C)C(NC(=O)c1ccccc1)C(N)=O | -0.688 | -0.689 | >99 |
| CN(C)C(N=C(O)c1ccccc1)C(=N)O | CN(C)C(NC(=O)c1ccccc1)C(N)=O | -0.943 | -0.968 | >99 |
| CC(=O)NNC(O)=NOC(F)(F)F | CC(=O)NNC(=O)NOC(F)(F)F | -0.290 | -0.301 | >99 |
| CC(O)=NNC(=O)NOC(F)(F)F | CC(=O)NNC(=O)NOC(F)(F)F | -0.211 | -0.270 | >99 |
| CC(O)=NNC(O)=NOC(F)(F)F | CC(=O)NNC(=O)NOC(F)(F)F | -0.628 | -0.661 | >99 |
| C=C(O)NNC(O)=NOC(F)(F)F | CC(=O)NNC(=O)NOC(F)(F)F | -1.336 | -1.384 | >99 |
| Nc1cccc(C(=O)OC=CO)c1 | Nc1cccc(C(=O)OCC=O)c1 | -0.288 | -0.291 | >99 |